Geometry (calculated, gas phase, Å, at the energy minimum)

29
C12H15NO
H 1.1557 -1.8271 0.3236
H -1.1403 -1.6606 -2.5733
C 2.0260 0.6517 0.9601
O 1.8539 -2.0448 -2.1365
C 0.6497 1.6565 3.0619
H -0.5889 2.0028 -0.3668
C 0.7513 -2.5160 -2.2828
C 0.1429 0.5429 2.4019
N 1.7847 2.2710 2.7219
H 2.6131 0.2851 0.1277
H 0.4217 -0.0534 -1.3217
C -0.2906 -0.7149 -0.8195
C 0.3274 -1.1457 0.5201
C -2.0488 0.9820 -1.6974
H 0.6162 -3.4346 -2.8817
H -0.4236 -1.6908 1.0975
H -1.0502 -2.7212 -1.1935
C -1.5556 1.5215 -0.3828
H -3.1058 1.0396 -1.9062
H -2.2804 1.9403 0.2983
H -2.3561 -0.5139 -0.1067
H 0.1163 2.0784 3.9044
C -1.5801 0.0405 -0.6232
C 2.4520 1.7572 1.6834
H 3.3763 2.2562 1.4207
H -0.7869 0.0970 2.7291
H -1.4066 1.1057 -2.5580
C 0.8365 0.0194 1.3166
C -0.5098 -1.9250 -1.7172
SMILES: O=CC[C@H](Cc1ccncc1)C1CC1

15
C5H7ClO2
H -0.8524 0.7365 1.4863
H -2.8995 -0.6274 1.3676
H -0.3936 -0.2169 -1.3671
O 1.5021 -1.8188 -0.2132
O -2.7690 -0.6218 -0.6349
H 3.1441 -0.6731 -0.0751
C -0.1581 0.4452 -0.5389
H 1.5841 1.2072 0.4964
H -0.3572 -0.9101 1.1079
C -0.8711 -0.0301 0.7089
H 1.7821 1.0736 -1.2294
C 2.0496 -0.7427 -0.2008
Cl -0.8064 2.0535 -1.0053
C -2.2966 -0.4499 0.4603
C 1.3419 0.5747 -0.3625
SMILES: O=CCC(Cl)CC=O

17
C4H8BFO3
C 0.9711 1.6321 1.6268
H -2.7497 -2.5968 -1.2358
H 2.4040 1.3671 0.0877
H -1.3256 0.2832 -2.0900
H 0.0153 -1.4928 0.7438
F 0.1537 1.2413 -1.1255
C -0.4156 -0.6538 0.1944
O -1.7979 -0.5480 -2.0008
C 1.6695 0.7573 0.6194
B -1.4750 -1.1979 -0.8492
C 0.7115 0.1636 -0.3973
H 2.1901 -0.0402 1.1470
H 1.2729 -0.4203 -1.1271
O 1.0579 1.4770 2.8207
H -0.9427 -0.0507 0.9414
O -2.1002 -2.3717 -0.5657
H 0.3608 2.4505 1.2101
SMILES: O=CC[C@H](F)CB(O)O